## Electron affinities of radicals (calculated, isolated molecules, 298.15 K, from a machine-learned potential, ±0.6 kcal/mol)

radical: anion | electron affinity (kcal/mol)
[CH2]C(=O)Nc1cccc(CCC=C)c1: C=CCCc1cccc(NC([CH2-])=O)c1 | 45.3
C=CCCc1cccc([N]C(C)=O)c1: C=CCCc1cccc([N-]C(C)=O)c1 | 62.2